Conformers, calculated (gas phase, atoms numbered as in the SMILES, hydrogens last, from a machine-learned potential, ±0.004 eV)

C=C/C=C/C=C\C=C\CC(=O)O

conformer	shape	relative energy (eV)
1	C1-C2-C3-C4 180°; C3-C4-C5-C6 179°; C5-C6-C7-C8 -179°; C7-C8-C9-C10 -128°; C8-C9-C10-O11 -11°	0.000
2	C1-C2-C3-C4 179°; C3-C4-C5-C6 179°; C5-C6-C7-C8 -180°; C7-C8-C9-C10 118°; C8-C9-C10-O11 -124°	0.011
3	C1-C2-C3-C4 -180°; C3-C4-C5-C6 180°; C5-C6-C7-C8 179°; C7-C8-C9-C10 1°; C8-C9-C10-O11 26°	0.060
4	C1-C2-C3-C4 -28°; C3-C4-C5-C6 180°; C5-C6-C7-C8 179°; C7-C8-C9-C10 -129°; C8-C9-C10-O11 -14°	0.134

C=C/C=C/C=C/C=C\CO

conformer	shape	relative energy (eV)
1	C1-C2-C3-C4 180°; C3-C4-C5-C6 179°; C5-C6-C7-C8 180°; C7-C8-C9-O10 -119°; C8-C9-O10-H22 54°	0.000
2	C1-C2-C3-C4 -179°; C3-C4-C5-C6 -179°; C5-C6-C7-C8 180°; C7-C8-C9-O10 134°; C8-C9-O10-H22 173°	0.049
3	C1-C2-C3-C4 180°; C3-C4-C5-C6 -180°; C5-C6-C7-C8 -180°; C7-C8-C9-O10 -1°; C8-C9-O10-H22 179°	0.086
4	C1-C2-C3-C4 -180°; C3-C4-C5-C6 179°; C5-C6-C7-C8 -36°; C7-C8-C9-O10 -141°; C8-C9-O10-H22 61°	0.117
5	C1-C2-C3-C4 -27°; C3-C4-C5-C6 180°; C5-C6-C7-C8 -179°; C7-C8-C9-O10 -119°; C8-C9-O10-H22 54°	0.135

C=C/C=C/C=C\C=C\CO

conformer	shape	relative energy (eV)
1	C1-C2-C3-C4 -180°; C3-C4-C5-C6 -180°; C5-C6-C7-C8 -180°; C7-C8-C9-O10 121°; C8-C9-O10-H22 -54°	0.000
2	C1-C2-C3-C4 -180°; C3-C4-C5-C6 -180°; C5-C6-C7-C8 -179°; C7-C8-C9-O10 7°; C8-C9-O10-H22 63°	0.016
3	C1-C2-C3-C4 180°; C3-C4-C5-C6 -180°; C5-C6-C7-C8 -179°; C7-C8-C9-O10 126°; C8-C9-O10-H22 170°	0.054
4	C1-C2-C3-C4 -180°; C3-C4-C5-C6 -180°; C5-C6-C7-C8 180°; C7-C8-C9-O10 114°; C8-C9-O10-H22 61°	0.063
5	C1-C2-C3-C4 -28°; C3-C4-C5-C6 180°; C5-C6-C7-C8 180°; C7-C8-C9-O10 -7°; C8-C9-O10-H22 -63°	0.150

C=C/C=C/C=C/C=C/O

conformer	shape	relative energy (eV)
1	C1-C2-C3-C4 180°; C3-C4-C5-C6 180°; C5-C6-C7-C8 180°; C7-C8-O9-H19 0°	0.000
2	C1-C2-C3-C4 180°; C3-C4-C5-C6 180°; C5-C6-C7-C8 180°; C7-C8-O9-H19 -180°	0.043
3	C1-C2-C3-C4 179°; C3-C4-C5-C6 179°; C5-C6-C7-C8 -32°; C7-C8-O9-H19 -3°	0.137
4	C1-C2-C3-C4 180°; C3-C4-C5-C6 -22°; C5-C6-C7-C8 179°; C7-C8-O9-H19 1°	0.139
5	C1-C2-C3-C4 179°; C3-C4-C5-C6 179°; C5-C6-C7-C8 -33°; C7-C8-O9-H19 171°	0.179

C=C/C=C/C=C/C=C\O

conformer	shape	relative energy (eV)
1	C1-C2-C3-C4 -180°; C3-C4-C5-C6 -180°; C5-C6-C7-C8 -180°; C7-C8-O9-H19 0°	0.000
2	C1-C2-C3-C4 -180°; C3-C4-C5-C6 -180°; C5-C6-C7-C8 180°; C7-C8-O9-H19 179°	0.013
3	C1-C2-C3-C4 180°; C3-C4-C5-C6 179°; C5-C6-C7-C8 -37°; C7-C8-O9-H19 -6°	0.058
4	C1-C2-C3-C4 -27°; C3-C4-C5-C6 180°; C5-C6-C7-C8 180°; C7-C8-O9-H19 -1°	0.136
5	C1-C2-C3-C4 26°; C3-C4-C5-C6 -180°; C5-C6-C7-C8 -179°; C7-C8-O9-H19 180°	0.150

C=C/C=C/C=C\C=C/O

conformer	shape	relative energy (eV)
1	C1-C2-C3-C4 -180°; C3-C4-C5-C6 -180°; C5-C6-C7-C8 180°; C7-C8-O9-H19 1°	0.000
2	C1-C2-C3-C4 -180°; C3-C4-C5-C6 175°; C5-C6-C7-C8 -49°; C7-C8-O9-H19 0°	0.010
3	C1-C2-C3-C4 -180°; C3-C4-C5-C6 180°; C5-C6-C7-C8 -180°; C7-C8-O9-H19 -180°	0.018
4	C1-C2-C3-C4 -28°; C3-C4-C5-C6 179°; C5-C6-C7-C8 179°; C7-C8-O9-H19 -1°	0.135
5	C1-C2-C3-C4 30°; C3-C4-C5-C6 173°; C5-C6-C7-C8 -49°; C7-C8-O9-H19 -1°	0.135